## Enthalpies of isomers (calculated, gas phase, 298.15 K)

### C16H13NS (±0.03 eV)

isomer,enthalpy above the lowest of these (eV)
Sc1ccc2ccc(Cc3ccccc3)cc2n1,0.000
Nc1ccc(-c2ccc(-c3ccccc3)s2)cc1,0.129

### C13H23N (±0.01 eV)

isomer,enthalpy above the lowest of these (eV)
C#C[C@H]1CC[C@H](N(C)C)[C@H](C(C)C)C1,0.192
C#C[C@H]1CC[C@H](N(C)C)[C@@H](C(C)C)C1,0.000
C#C[C@H]1CC[C@@H](N(C)C)[C@@H](C(C)C)C1,0.208
C#C[C@H]1CC[C@@H](N(C)C)[C@H](C(C)C)C1,0.004

### C4H6N2O3 (±0.018 eV)

isomer,enthalpy above the lowest of these (eV)
CC(=O)C(=N)C[N+](=O)[O-],4.502
CC(=O)NC(=O)NC=O,0.000
NC(=O)CC(=O)/N=C\O,0.633
N#C[C@H](N)C(=O)OCO,1.664